Relaxed molecules: calculated positions (Å); atoms in no particular order

atom	x (Å)	y (Å)	z (Å)
H1	-1.641	0.020	-1.325
C2	-0.921	-0.856	1.199
H3	-2.901	-4.845	-1.007
H4	-1.879	-0.324	1.227
H5	4.748	2.461	0.921
C6	0.443	0.468	-1.036
H7	0.101	3.884	0.699
N8	3.446	4.047	1.040
H9	-0.562	-1.031	-2.228
H10	-0.654	1.720	0.301
H11	1.959	5.462	1.114
H12	0.078	0.640	2.399
H13	-2.007	-3.210	0.479
C14	1.119	3.520	0.740
C15	1.392	2.168	0.561
O16	-1.725	-3.232	-1.562
C17	0.211	0.134	1.441
H18	1.160	-0.406	1.498
H19	0.144	-2.141	-0.144
C20	0.293	1.170	0.316
C21	2.163	4.408	0.973
H22	0.473	1.211	-1.835
C23	-1.930	-2.513	-0.366
C24	-0.781	-1.553	-0.151
H25	-2.877	-1.956	-0.424
H26	1.400	-0.062	-1.061
C27	-0.691	-0.523	-1.273
H28	-3.732	-3.580	-1.935
H29	-2.559	-4.647	-2.740
H30	-0.948	-1.596	2.002
C31	-2.787	-4.120	-1.818
H32	3.026	0.753	0.498
C33	3.705	2.746	0.866
C34	2.732	1.785	0.629

Bonds of each atom but hydrogen, with their lengths:
C2: H4 1.096, C17 1.523, C24 1.526, H30 1.092
C6: C20 1.531, H22 1.091, H26 1.094, C27 1.525
N8: C21 1.335, C33 1.338
C14: H7 1.082, C15 1.391, C21 1.390
C15: C14 1.391, C20 1.505, C34 1.395
O16: C23 1.410, C31 1.408
C17: C2 1.523, H12 1.092, H18 1.093, C20 1.532
C20: C6 1.531, H10 1.095, C15 1.505, C17 1.532
C21: N8 1.335, H11 1.083, C14 1.390
C23: H13 1.098, O16 1.410, C24 1.513, H25 1.100
C24: C2 1.526, H19 1.096, C23 1.513, C27 1.526
C27: H1 1.095, C6 1.525, H9 1.089, C24 1.526
C31: H3 1.094, O16 1.408, H28 1.095, H29 1.086
C33: H5 1.083, N8 1.338, C34 1.388
C34: C15 1.395, H32 1.081, C33 1.388

Aromatic bonds: N8:C21, N8:C33, C14:C15, C14:C21, C15:C34, C33:C34

C20 [C@@H]: H10, C15, C6 clockwise seen from C17

SMILES: COC[C@@H]1CC[C@@H](c2ccncc2)CC1

Atoms in the order of the SMILES: C31, O16, C23, C24, C2, C17, C20, C15, C14, C21, N8, C33, C34, C6, C27

atom	x (Å)	y (Å)	z (Å)
C1	0.640	-0.751	0.226
C2	-1.453	-2.013	0.145
H3	-0.011	-1.799	-1.378
O4	1.450	2.072	1.641
H5	1.574	-0.096	-1.598
H6	-3.346	1.069	-0.654
H7	-1.592	0.848	-0.601
N8	-0.167	-1.625	-0.399
C9	1.870	-0.358	-0.583
S10	-2.840	-1.228	-0.692
H11	-1.594	-3.085	0.027
H12	-1.446	-1.762	1.202
O13	0.722	2.063	-0.690
H14	-2.570	0.589	0.867
H15	2.561	-1.198	-0.611
O16	2.849	3.109	0.012
S17	1.868	2.111	0.153
C18	-2.542	0.484	-0.214
O19	0.428	-0.333	1.360
H20	0.993	1.202	1.776
O21	2.604	0.701	0.007

Bonds of each atom but hydrogen, with their lengths:
C1: N8 1.344, C9 1.524, O19 1.227
C2: N8 1.449, S10 1.800, H11 1.088, H12 1.086
O4: S17 1.546, H20 0.992
N8: C1 1.344, C2 1.449, H3 1.007
C9: C1 1.524, H5 1.089, H15 1.088, O21 1.417
S10: C2 1.800, C18 1.802
O13: S17 1.423
O16: S17 1.407
S17: O4 1.546, O13 1.423, O16 1.407, O21 1.597
C18: H6 1.087, H7 1.088, S10 1.802, H14 1.086
O19: C1 1.227
O21: C9 1.417, S17 1.597

Double bonds: C1=O19, O13=S17, O16=S17

SMILES: CSCNC(=O)COS(=O)(=O)O

Atoms in the order of the SMILES: C18, S10, C2, N8, C1, O19, C9, O21, S17, O13, O16, O4

atom	x (Å)	y (Å)	z (Å)
H1	3.188	1.616	-1.071
C2	-2.716	0.736	1.598
H3	1.013	-1.758	-2.204
H4	-3.329	-0.145	1.420
O5	2.264	0.871	0.576
H6	1.465	1.200	1.016
H7	1.484	2.013	-0.965
S8	-1.001	0.238	1.727
C9	1.905	0.060	-1.708
H10	-1.164	-2.518	0.703
H11	-2.990	1.205	2.540
C12	-0.923	-1.889	-0.142
H13	-1.357	-2.191	-1.084
H14	-2.806	1.450	0.781
C15	1.138	-1.001	-1.438
C16	-0.827	-0.404	0.094
H17	2.354	0.118	-2.693
H18	-1.146	0.278	-0.684
C19	0.416	-1.221	-0.156
H20	1.034	-1.383	0.717
O21	-0.216	1.508	1.769
C22	2.213	1.213	-0.790

Bonds of each atom but hydrogen, with their lengths:
C2: H4 1.088, S8 1.790, H11 1.087, H14 1.089
O5: H6 0.970, C22 1.409
S8: C2 1.790, C16 1.763, O21 1.494
C9: C15 1.337, H17 1.084, C22 1.506
C12: H10 1.081, H13 1.080, C16 1.507, C19 1.496
C15: H3 1.084, C9 1.337, C19 1.488
C16: S8 1.763, C12 1.507, H18 1.083, C19 1.508
C19: C12 1.496, C15 1.488, C16 1.508, H20 1.082
O21: S8 1.494
C22: H1 1.092, O5 1.409, H7 1.096, C9 1.506

Double bonds: S8=O21, C9=C15

C15=C9 Z: C19 and C22 on the same side

SMILES: C[S@](=O)[C@@H]1C[C@H]1/C=C\CO

Atoms in the order of the SMILES: C2, S8, O21, C16, C12, C19, C15, C9, C22, O5

atom	x (Å)	y (Å)	z (Å)
H1	-2.237	-0.467	-1.870
C2	-1.358	0.040	0.555
C3	2.941	-0.227	-1.756
O4	1.559	0.433	0.340
C5	0.932	0.020	-0.605
H6	0.124	0.413	2.013
H7	-2.424	-0.070	0.398
H8	3.221	0.811	-1.594
H9	-0.596	-0.505	-2.735
O10	1.517	-0.365	-1.750
C11	-2.588	0.514	3.835
H12	3.383	-0.840	-0.977
H13	-3.251	0.607	4.659
H14	3.259	-0.561	-2.737
C15	-0.927	0.289	1.807
C16	-1.160	-0.381	-1.825
C17	-0.555	-0.120	-0.652
C18	-1.837	0.407	2.895

Bonds of each atom but hydrogen, with their lengths:
C2: H7 1.083, C15 1.347, C17 1.459
C3: H8 1.087, O10 1.431, H12 1.085, H14 1.084
O4: C5 1.207
C5: O4 1.207, O10 1.342, C17 1.494
O10: C3 1.431, C5 1.342
C11: H13 1.062, C18 1.208
C15: C2 1.347, H6 1.078, C18 1.423
C16: H1 1.081, H9 1.078, C17 1.345
C17: C2 1.459, C5 1.494, C16 1.345
C18: C11 1.208, C15 1.423

Double bonds: C2=C15, O4=C5, C16=C17
Triple bond: C11#C18

C15=C2 E: C18 and C17 on opposite sides

SMILES: C#C/C=C/C(=C)C(=O)OC

Atoms in the order of the SMILES: C11, C18, C15, C2, C17, C16, C5, O4, O10, C3

atom	x (Å)	y (Å)	z (Å)
O1	1.094	-2.515	-0.237
C2	0.978	0.233	0.137
H3	0.418	3.911	-0.096
H4	-0.537	-0.184	-1.334
O5	-2.171	-1.153	0.986
H6	1.828	-0.059	-0.477
C7	-0.257	-0.543	-0.334
H8	-0.849	-2.646	-0.737
C9	-1.457	-0.281	0.555
C10	0.011	-2.027	-0.445
H11	1.224	-0.057	1.159
H12	-1.638	0.778	0.793
C13	0.776	1.678	0.058
C14	0.577	2.863	-0.026

Bonds of each atom but hydrogen, with their lengths:
O1: C10 1.206
C2: H6 1.088, C7 1.533, H11 1.090, C13 1.461
O5: C9 1.207
C7: C2 1.533, H4 1.099, C9 1.516, C10 1.512
C9: O5 1.207, C7 1.516, H12 1.100
C10: O1 1.206, C7 1.512, H8 1.099
C13: C2 1.461, C14 1.205
C14: H3 1.062, C13 1.205

Double bonds: O1=C10, O5=C9
Triple bond: C13#C14

SMILES: C#CCC(C=O)C=O

Atoms in the order of the SMILES: C14, C13, C2, C7, C9, O5, C10, O1

atom	x (Å)	y (Å)	z (Å)
C1	-0.033	-0.836	-1.197
H2	1.974	0.764	1.007
H3	-3.107	-0.297	3.170
H4	3.086	1.441	-1.099
C5	1.584	0.418	0.060
H6	-0.919	-1.456	-1.229
H7	-1.748	2.016	0.810
O8	-2.168	-0.391	2.989
H9	0.204	-0.788	-3.335
C10	-0.218	-0.811	1.315
O11	-1.468	1.553	1.605
O12	-2.813	-0.305	0.484
P13	-1.807	0.001	1.497
C14	2.214	0.805	-1.118
H15	-0.410	-1.884	1.343
C16	0.585	-0.457	-2.381
C17	1.707	0.360	-2.330
H18	0.392	-0.556	2.181
C19	0.463	-0.408	0.035
Cl20	2.485	0.832	-3.803

Bonds of each atom but hydrogen, with their lengths:
C1: H6 1.082, C16 1.388, C19 1.395
C5: H2 1.081, C14 1.391, C19 1.393
O8: H3 0.961, P13 1.584
C10: P13 1.794, H15 1.090, H18 1.090, C19 1.505
O11: H7 0.962, P13 1.592
O12: P13 1.460
P13: O8 1.584, C10 1.794, O11 1.592, O12 1.460
C14: H4 1.079, C5 1.391, C17 1.387
C16: C1 1.388, H9 1.079, C17 1.389
C17: C14 1.387, C16 1.389, Cl20 1.731
C19: C1 1.395, C5 1.393, C10 1.505
Cl20: C17 1.731

Double bond: O12=P13
Aromatic bonds: C1:C16, C1:C19, C5:C14, C5:C19, C14:C17, C16:C17

SMILES: O=P(O)(O)Cc1ccc(Cl)cc1

Atoms in the order of the SMILES: O12, P13, O8, O11, C10, C19, C5, C14, C17, Cl20, C16, C1

atom	x (Å)	y (Å)	z (Å)
N1	-1.222	-0.020	0.291
H2	-2.034	-0.616	0.261
H3	0.288	-0.879	1.460
H4	1.272	1.184	0.595
F5	0.179	-1.773	-0.323
C6	0.914	0.491	-0.165
N7	-1.189	0.891	-0.771
N8	-0.024	1.223	-1.041
C9	0.065	-0.607	0.434
H10	1.751	0.107	-0.740

Bonds of each atom but hydrogen, with their lengths:
N1: H2 1.008, N7 1.400, C9 1.422
F5: C9 1.395
C6: H4 1.089, N8 1.478, C9 1.512, H10 1.086
N7: N1 1.400, N8 1.241
N8: C6 1.478, N7 1.241
C9: N1 1.422, H3 1.085, F5 1.395, C6 1.512

Double bond: N7=N8

SMILES: F[C@H]1CN=NN1

Atoms in the order of the SMILES: F5, C9, C6, N8, N7, N1

atom	x (Å)	y (Å)	z (Å)
N1	-1.425	-2.313	-0.204
C2	-0.376	-0.097	0.019
O3	-0.121	2.229	1.683
C4	2.053	0.045	0.840
H5	-1.393	1.584	-0.898
H6	0.283	1.441	-1.378
C7	-1.328	-0.977	-0.786
H8	-0.745	-0.055	1.049
H9	-2.297	-0.467	-0.859
H10	1.392	-0.800	-0.993
H11	-0.945	-1.082	-1.804
H12	2.968	-0.536	0.946
H13	0.205	3.375	0.072
H14	-1.960	-2.924	-0.805
H15	1.677	0.324	1.823
C16	1.024	-0.706	0.034
H17	0.952	-1.718	0.434
C18	-0.393	1.327	-0.528
C19	-0.064	2.389	0.488
H20	-1.919	-2.270	0.678
F21	2.410	1.231	0.187

Bonds of each atom but hydrogen, with their lengths:
N1: C7 1.460, H14 1.010, H20 1.012
C2: C7 1.526, H8 1.095, C16 1.527, C18 1.526
O3: C19 1.207
C4: H12 1.089, H15 1.089, C16 1.507, F21 1.400
C7: N1 1.460, C2 1.526, H9 1.097, H11 1.093
C16: C2 1.527, C4 1.507, H10 1.095, H17 1.091
C18: C2 1.526, H5 1.097, H6 1.092, C19 1.506
C19: O3 1.207, H13 1.103, C18 1.506
F21: C4 1.400

Double bond: O3=C19

C2 [C@H]: H8, C18, C16 anticlockwise seen from C7

SMILES: NC[C@H](CC=O)CCF

Atoms in the order of the SMILES: N1, C7, C2, C18, C19, O3, C16, C4, F21